Computed enthalpies of homolysis of C[Si](C)(C)c1cn[nH]n1 (isolated molecules, 298.15 K, machine-learned potential, ±2 kJ/mol)

bond	radicals formed	enthalpy of homolysis (kJ/mol)
C-Si	methyl radical, [CH3] + C[Si](C)c1cn[nH]n1	391.7
C-Si	C[Si](C)C + [c]1cn[nH]n1	469.6
C-H	[CH2][Si](C)(C)c1cn[nH]n1 + hydrogen atom, [H]	424.0
C-H	C[Si](C)(C)c1[c]n[nH]n1 + hydrogen atom, [H]	498.0
N-H	C[Si](C)(C)C1=N[N]N=C1 + hydrogen atom, [H]	462.3